Vibrations of C=CCC[C@H](C#N)C=C, C8H11N (computed, gas phase, harmonic)

Vibrational wavenumbers, cm⁻¹: 37, 74, 78, 122, 150, 215, 247, 294, 384, 418, 438, 528, 560, 659, 681, 790, 872, 918, 948, 949, 959, 1006, 1014, 1020, 1038, 1096, 1142, 1154, 1230, 1252, 1294, 1321, 1322, 1347, 1370, 1379, 1461, 1462, 1490, 1497, 1693, 1695, 2288, 3040, 3045, 3065, 3087, 3098, 3136, 3146, 3148, 3165, 3236, 3244
Zero-point energy: 444 kJ/mol
Entropy at 298.15 K (vibrations below 60 cm^-1 counted as 60): 415.7 J/(mol K)
Rotational constants (GHz): 2.119, 1.066, 0.896